Heats of reaction (calculated, isolated molecules, 298.15 K, ±1.8 to 4 kJ/mol)

reaction: reaction enthalpy (kJ/mol) | Gibbs energy of reaction (kJ/mol)
NC(=O)CNC(=O)CC(=O)O + CN ⇌ CNC(=O)CC(=O)NCC(N)=O + O: -33 | -31
NC(=O)CNC(=O)CC(=O)O + C ⇌ CCC(=O)NCC(N)=O + O=CO: 39 | 29
NC(=O)CNC(=O)CC(=O)O + ClCl ⇌ NC(=O)CNC(=O)C(Cl)C(=O)O + Cl: -88 | -86
NC(=O)CNC(=O)CC(=O)O + O ⇌ NCC(N)=O + O=C(O)CC(=O)O: 38 | 29
NC(=O)CNC(=O)CC(=O)O + CO ⇌ COC(=O)CC(=O)NCC(N)=O + O: -23 | -17
NC(=O)CNC(=O)CC(=O)O ⇌ CC(=O)NCC(N)=O + O=C=O: -31 | -79
NC(=O)CNC(=O)CC(=O)O + C ⇌ CCC(=O)O + NC(=O)CNC=O: 34 | 23
NC(=O)CNC(=O)CC(=O)O + O ⇌ N + O=C(O)CNC(=O)CC(=O)O: 14 | 12
Nc1ncnc(Nc2cc[nH]c2)n1 + O[N+](=O)[O-] ⇌ Nc1ncnc(Nc2c[nH]c([N+](=O)[O-])c2)n1 + O: -131 | -123
Nc1ncnc(Nc2cc[nH]c2)n1 + ClCl ⇌ Nc1ncnc(Nc2c[nH]cc2Cl)n1 + Cl: -118 | -115
Nc1ncnc(Nc2cc[nH]c2)n1 + ClCl ⇌ Nc1ncnc(Nc2cc[nH]c2Cl)n1 + Cl: -110 | -108
Nc1ncnc(Nc2cc[nH]c2)n1 + O[N+](=O)[O-] ⇌ Nc1ncnc(Nc2c[nH]cc2[N+](=O)[O-])n1 + O: -140 | -132
O=P(O)(O)CC=CCc1ccccc1 + O ⇌ O=P(O)(O)CCC(O)Cc1ccccc1: -58 | -6
O=P(O)(O)CC=CCc1ccccc1 + ClCl ⇌ O=P(O)(O)C(Cl)C=CCc1ccccc1 + Cl: -100 | -99
O=P(O)(O)CC=CCc1ccccc1 + C ⇌ C=CCc1ccccc1 + CCP(=O)(O)O: 26 | 9
O=P(O)(O)CC=CCc1ccccc1 + Br ⇌ O=P(O)(O)CC(Br)CCc1ccccc1: -76 | -27
O=P(O)(O)CC=CCc1ccccc1 + ClCl ⇌ O=P(O)(O)CC=CCc1cccc(Cl)c1 + Cl: -122 | -120
O=P(O)(O)CC=CCc1ccccc1 + Cl ⇌ O=P(O)(O)CCC(Cl)Cc1ccccc1: -62 | -21
O=P(O)(O)CC=CCc1ccccc1 + BrBr ⇌ O=P(O)(O)CC(Br)C(Br)Cc1ccccc1: -114 | -64
O=P(O)(O)CC=CCc1ccccc1 + C=CC=C ⇌ O=P(O)(O)CC1CC=CCC1Cc1ccccc1: -162 | -100
COC(C)CBr + N ⇌ COC(C)CN + Br: 18 | 20
COC(C)CBr + C ⇌ CC + COCCBr: 25 | 20
COC(C)CBr + ClCl ⇌ COC(CCl)CBr + Cl: -115 | -111
COC(C)CBr + Cl ⇌ COC(C)CCl + Br: 10 | 9
COC(C)CBr + C ⇌ CBr + COC(C)C: 15 | 9
COC(C)CBr + ClCl ⇌ COC(C)(Cl)CBr + Cl: -145 | -139
COC(C)CBr ⇌ C=C(C)OC + Br: 42 | 0
CC(Cc1ccccc1)c1ccccc1 + ClCl ⇌ CC(Cc1ccccc1)c1ccccc1Cl + Cl: -123 | -118
CC(Cc1ccccc1)c1ccccc1 + C ⇌ CCCc1ccccc1 + Cc1ccccc1: 20 | 4
CC(Cc1ccccc1)c1ccccc1 + C ⇌ CC + c1ccc(CCc2ccccc2)cc1: 16 | 14
CC(Cc1ccccc1)c1ccccc1 + ClCl ⇌ CC(c1ccccc1)C(Cl)c1ccccc1 + Cl: -124 | -121
CC(Cc1ccccc1)c1ccccc1 + ClCl ⇌ CC(Cc1ccccc1)c1cccc(Cl)c1 + Cl: -125 | -122
CC(Cc1ccccc1)c1ccccc1 + O[N+](=O)[O-] ⇌ CC(Cc1ccccc1[N+](=O)[O-])c1ccccc1 + O: -122 | -114
CC(Cc1ccccc1)c1ccccc1 + ClCl ⇌ CC(Cl)(Cc1ccccc1)c1ccccc1 + Cl: -129 | -124
CC(Cc1ccccc1)c1ccccc1 + O[N+](=O)[O-] ⇌ CC(Cc1ccccc1)c1ccc([N+](=O)[O-])cc1 + O: -131 | -124
CC(=O)c1cccc(NC(=O)CC(C)C)c1 + ClCl ⇌ CC(=O)c1cccc(NC(=O)CC(C)CCl)c1 + Cl: -125 | -120
CC(=O)c1cccc(NC(=O)CC(C)C)c1 + ClCl ⇌ CC(=O)c1cccc(NC(=O)C(Cl)C(C)C)c1 + Cl: -126 | -121
CC(=O)c1cccc(NC(=O)CC(C)C)c1 + CN ⇌ CN=C(C)c1cccc(NC(=O)CC(C)C)c1 + O: 4 | 9
CC(=O)c1cccc(NC(=O)CC(C)C)c1 + O[N+](=O)[O-] ⇌ CC(=O)c1cccc(NC(=O)CC(C)C)c1[N+](=O)[O-] + O: -98 | -90
CC(=O)c1cccc(NC(=O)CC(C)C)c1 + C ⇌ CCC + CCC(=O)Nc1cccc(C(C)=O)c1: 20 | 9
CC(=O)c1cccc(NC(=O)CC(C)C)c1 + O ⇌ CC(=O)c1cccc(N)c1 + CC(C)CC(=O)O: 9 | 0
CC(=O)c1cccc(NC(=O)CC(C)C)c1 + C#N ⇌ CC(C)CC(=O)Nc1cccc(C(C)(O)C#N)c1: -31 | 18
CC(=O)c1cccc(NC(=O)CC(C)C)c1 + [H][H] ⇌ CC(C)CC(=O)Nc1cccc(C(C)O)c1: -48 | -12
CSC1CC(C2CC2)OC1=O + ClCl ⇌ CSC1CC(C2(Cl)CC2)OC1=O + Cl: -122 | -118
CSC1CC(C2CC2)OC1=O + OO ⇌ CS(=O)C1CC(C2CC2)OC1=O + O: -218 | -210
CSC1CC(C2CC2)OC1=O + [H][H] ⇌ CCCC1CC(SC)C(=O)O1: -150 | -117
CSC1CC(C2CC2)OC1=O + [H][H] ⇌ CSC1CC(C(C)C)OC1=O: -159 | -125
CSC1CC(C2CC2)OC1=O + ClCl ⇌ O=C1OC(C2CC2)CC1SCCl + Cl: -114 | -109
CCCOC(=O)CS(C)(=O)=O + ClCl ⇌ CCC(Cl)OC(=O)CS(C)(=O)=O + Cl: -126 | -124
CCCOC(=O)CS(C)(=O)=O + C ⇌ CCC + COC(=O)CS(C)(=O)=O: 27 | 17
CCCOC(=O)CS(C)(=O)=O + O ⇌ CCCO + CS(=O)(=O)CC(=O)O: 28 | 19
CCCOC(=O)CS(C)(=O)=O + ClCl ⇌ CCCOC(=O)C(Cl)S(C)(=O)=O + Cl: -93 | -91
CCCOC(=O)CS(C)(=O)=O + C ⇌ CC + CCOC(=O)CS(C)(=O)=O: 13 | 8